Conformers, calculated (isolated molecules, atoms numbered as in the SMILES, hydrogens last, machine-learned potential, ±0.4 kJ/mol)

CN(CC(F)F)C(=O)CBr

conformer: shape, ΔE (kJ/mol)
1: C1-N2-C3-C4 -92°; N2-C3-C4-F5 63°; C1-N2-C7-O8 173°; N2-C7-C9-Br10 76°, 0.00
2: C1-N2-C3-C4 92°; N2-C3-C4-F5 -177°; C1-N2-C7-O8 -172°; N2-C7-C9-Br10 75°, 0.15
3: C1-N2-C3-C4 79°; N2-C3-C4-F5 -176°; C1-N2-C7-O8 0°; N2-C7-C9-Br10 -74°, 5.90
4: C1-N2-C3-C4 -74°; N2-C3-C4-F5 66°; C1-N2-C7-O8 177°; N2-C7-C9-Br10 -80°, 6.77
5: C1-N2-C3-C4 71°; N2-C3-C4-F5 -69°; C1-N2-C7-O8 -177°; N2-C7-C9-Br10 -73°, 8.97

CN(CC(F)F)C(=O)CC=O

1: C1-N2-C3-C4 92°; N2-C3-C4-F5 -61°; C1-N2-C7-O8 -173°; N2-C7-C9-C10 79°; C7-C9-C10-O11 -117°, 0.00
2: C1-N2-C3-C4 -98°; N2-C3-C4-F5 179°; C1-N2-C7-O8 176°; N2-C7-C9-C10 83°; C7-C9-C10-O11 -119°, 0.09
3: C1-N2-C3-C4 -91°; N2-C3-C4-F5 177°; C1-N2-C7-O8 172°; N2-C7-C9-C10 179°; C7-C9-C10-O11 -132°, 2.65
4: C1-N2-C3-C4 -68°; N2-C3-C4-F5 -174°; C1-N2-C7-O8 2°; N2-C7-C9-C10 -79°; C7-C9-C10-O11 16°, 6.33